## Bond dissociation enthalpies (computed, isolated molecules, 298.15 K, some bonds left out, from a machine-learned potential, ±0.6 kcal/mol)

### COC(=O)C1(C)OCCO1

bond  radicals formed                              bond dissociation enthalpy (kcal/mol)
C-O   methoxy radical (C[O]) + CC1([C]=O)OCCO1     98.2
C-C   CO[C]=O + C[C]1OCCO1                         85.0
C-C   COC(=O)[C]1OCCO1 + methyl radical ([CH3])    81.6
C-H   [CH2]OC(=O)C1(C)OCCO1 + hydrogen atom ([H])  99.8
C-H   [CH2]C1(C(=O)OC)OCCO1 + hydrogen atom ([H])  105.0
C-H   COC(=O)C1(C)O[CH]CO1 + hydrogen atom ([H])   96.1

### ClC1CCCC(CCc2ccc3nnncc3c2)CC1

bond  radicals formed                                         bond dissociation enthalpy (kcal/mol)
C-Cl  chlorine atom ([Cl]) + [CH]1CCCC(CCc2ccc3nnncc3c2)CC1   83.4
C-C   ClC1CC[CH]CCC1 + [CH2]Cc1ccc2nnncc2c1                   86.0
C-C   [CH2]C1CCCC(Cl)CC1 + [CH2]c1ccc2nnncc2c1                77.3
C-C   [CH2]CC1CCCC(Cl)CC1 + [c]1ccc2nnncc2c1                  104.1
C-H   Cl[C]1CCCC(CCc2ccc3nnncc3c2)CC1 + hydrogen atom ([H])   94.8
C-H   ClC1[CH]CCC(CCc2ccc3nnncc3c2)CC1 + hydrogen atom ([H])  95.7
C-H   ClC1C[CH]CC(CCc2ccc3nnncc3c2)CC1 + hydrogen atom ([H])  95.8
C-H   ClC1CC[CH]C(CCc2ccc3nnncc3c2)CC1 + hydrogen atom ([H])  95.2
C-H   ClC1CCC[C](CCc2ccc3nnncc3c2)CC1 + hydrogen atom ([H])   94.1
C-H   ClC1CCCC([CH]Cc2ccc3nnncc3c2)CC1 + hydrogen atom ([H])  99.4
C-H   ClC1CCCC(C[CH]c2ccc3nnncc3c2)CC1 + hydrogen atom ([H])  87.5
C-H   ClC1CCCC(CCc2[c]cc3nnncc3c2)CC1 + hydrogen atom ([H])   112.6
C-H   ClC1CCCC(CCc2c[c]c3nnncc3c2)CC1 + hydrogen atom ([H])   115.5
C-H   ClC1CCCC(CCc2[c]c3cnnnc3cc2)CC1 + hydrogen atom ([H])   113.5
C-H   ClC1C[CH]C(CCc2ccc3nnncc3c2)CCC1 + hydrogen atom ([H])  96.3
C-H   ClC1[CH]CC(CCc2ccc3nnncc3c2)CCC1 + hydrogen atom ([H])  97.5

### COC(CO)=NCSC

bond  radicals formed                            bond dissociation enthalpy (kcal/mol)
C-O   methyl radical ([CH3]) + CSCN=C([O])CO     68.8
C-O   methoxy radical (C[O]) + CSCN=[C]CO        96.4
C-C   CO[C]=NCSC + [CH2]O                        90.9
C-O   [CH2]C(=NCSC)OC + hydroxyl radical ([OH])  86.6
C-N   COC(=[N])CO + [CH2]SC                      73.6
C-S   [CH2]N=C(CO)OC + C[S]                      63.7
C-S   COC(CO)=NC[S] + methyl radical ([CH3])     74.9
C-H   [CH2]OC(CO)=NCSC + hydrogen atom ([H])     99.0
C-H   COC([CH]O)=NCSC + hydrogen atom ([H])      83.9
O-H   COC(C[O])=NCSC + hydrogen atom ([H])       106.0
C-H   COC(CO)=N[CH]SC + hydrogen atom ([H])      84.8
C-H   [CH2]SCN=C(CO)OC + hydrogen atom ([H])     95.0

### CCC1(N(C)C)CNCC(S)C1S(N)(=O)=O

bond  radicals formed                                             bond dissociation enthalpy (kcal/mol)
C-C   methyl radical ([CH3]) + [CH2]C1(N(C)C)CNCC(S)C1S(N)(=O)=O  85.8
C-C   ethyl radical ([CH2]C) + CN(C)[C]1CNCC(S)C1S(N)(=O)=O       69.8
C-N   CC[C]1CNCC(S)C1S(N)(=O)=O + C[N]C                           67.8
C-N   CCC1([N]C)CNCC(S)C1S(N)(=O)=O + methyl radical ([CH3])      75.7
C-S   CCC1(N(C)C)CNC[CH]C1S(N)(=O)=O + sulfanyl radical ([SH])    69.8
C-S   CCC1(N(C)C)[CH]C(S)CNC1 + N[S](=O)=O                        66.1
N-S   CCC1(N(C)C)CNCC(S)C1[S](=O)=O + amino radical ([NH2])       73.6
C-H   [CH2]CC1(N(C)C)CNCC(S)C1S(N)(=O)=O + hydrogen atom ([H])    100.6
C-H   C[CH]C1(N(C)C)CNCC(S)C1S(N)(=O)=O + hydrogen atom ([H])     95.3
C-H   [CH2]N(C)C1(CC)CNCC(S)C1S(N)(=O)=O + hydrogen atom ([H])    91.7
C-H   CCC1(N(C)C)[CH]NCC(S)C1S(N)(=O)=O + hydrogen atom ([H])     92.2
N-H   CCC1(N(C)C)C[N]CC(S)C1S(N)(=O)=O + hydrogen atom ([H])      95.0
C-H   CCC1(N(C)C)CN[CH]C(S)C1S(N)(=O)=O + hydrogen atom ([H])     90.5
C-H   CCC1(N(C)C)CNC[C](S)C1S(N)(=O)=O + hydrogen atom ([H])      90.0
S-H   CCC1(N(C)C)CNCC([S])C1S(N)(=O)=O + hydrogen atom ([H])      85.2
C-H   CCC1(N(C)C)CNCC(S)[C]1S(N)(=O)=O + hydrogen atom ([H])      93.9
N-H   CCC1(N(C)C)CNCC(S)C1S([NH])(=O)=O + hydrogen atom ([H])     106.5

### CSc1ccnc(Br)c1

bond  radicals formed                           bond dissociation enthalpy (kcal/mol)
C-S   methyl radical ([CH3]) + [S]c1ccnc(Br)c1  72.4
C-S   C[S] + Brc1c[c]ccn1                       87.5
C-Br  CSc1c[c]ncc1 + bromine atom ([Br])        77.5
C-H   [CH2]Sc1ccnc(Br)c1 + hydrogen atom ([H])  95.2
C-H   CSc1[c]cnc(Br)c1 + hydrogen atom ([H])    114.0
C-H   CSc1c[c]nc(Br)c1 + hydrogen atom ([H])    108.4
C-H   CSc1[c]c(Br)ncc1 + hydrogen atom ([H])    113.7

### NCC=NOC(=O)CCc1ccccc1

bond  radicals formed                                    bond dissociation enthalpy (kcal/mol)
C-N   amino radical ([NH2]) + [CH2]C=NOC(=O)CCc1ccccc1   72.8
C-C   [CH2]N + [CH]=NOC(=O)CCc1ccccc1                    90.0
N-O   [N]=CCN + [O]C(=O)CCc1ccccc1                       51.1
C-O   NCC=N[O] + O=[C]CCc1ccccc1                         73.0
C-C   NCC=NO[C]=O + [CH2]Cc1ccccc1                       92.4
C-C   [CH2]C(=O)ON=CCN + benzyl radical ([CH2]c1ccccc1)  74.5
C-C   [CH2]CC(=O)ON=CCN + phenyl radical ([c]1ccccc1)    103.7
N-H   [NH]CC=NOC(=O)CCc1ccccc1 + hydrogen atom ([H])     101.5
C-H   N[CH]C=NOC(=O)CCc1ccccc1 + hydrogen atom ([H])     75.1
C-H   NCC=NOC(=O)[CH]Cc1ccccc1 + hydrogen atom ([H])     94.2
C-H   NCC=NOC(=O)C[CH]c1ccccc1 + hydrogen atom ([H])     89.3
C-H   NCC=NOC(=O)CCc1[c]cccc1 + hydrogen atom ([H])      112.3
C-H   NCC=NOC(=O)CCc1c[c]ccc1 + hydrogen atom ([H])      112.5
C-H   NCC=NOC(=O)CCc1cc[c]cc1 + hydrogen atom ([H])      112.8

### Cc1nc2ccc(C(N)=O)cc2[nH]1

bond  radicals formed                                      bond dissociation enthalpy (kcal/mol)
C-C   methyl radical ([CH3]) + NC(=O)c1ccc2n[c][nH]c2c1    110.3
C-C   Cc1nc2cc[c]cc2[nH]1 + N[C]=O                         102.1
C-N   Cc1nc2ccc([C]=O)cc2[nH]1 + amino radical ([NH2])     97.7
C-H   [CH2]c1nc2ccc(C(N)=O)cc2[nH]1 + hydrogen atom ([H])  90.9
C-H   Cc1nc2[c]cc(C(N)=O)cc2[nH]1 + hydrogen atom ([H])    114.7
C-H   Cc1nc2c[c]c(C(N)=O)cc2[nH]1 + hydrogen atom ([H])    111.0
N-H   Cc1nc2ccc(C([NH])=O)cc2[nH]1 + hydrogen atom ([H])   110.2
C-H   Cc1nc2ccc(C(N)=O)[c]c2[nH]1 + hydrogen atom ([H])    112.6
N-H   CC1=Nc2ccc(C(N)=O)cc2[N]1 + hydrogen atom ([H])      99.7